# Enthalpies of homolysis (calculated, gas phase, 298.15 K, from a machine-learned potential, ±0.019 eV)

## COC(=O)CC=N

bond: radicals formed | enthalpy of homolysis (eV)
- C-C: CO[C]=O + [CH2]C=N | 3.575
- C-C: [CH2]C(=O)OC + [CH]=N | 3.670
- C-H: COC(=O)[CH]C=N + hydrogen atom, [H] | 3.768
- C-O: methyl radical, [CH3] + N=CCC([O])=O | 3.852
- N-H: COC(=O)CC=[N] + hydrogen atom, [H] | 3.926
- C-H: COC(=O)C[C]=N + hydrogen atom, [H] | 4.233
- C-H: [CH2]OC(=O)CC=N + hydrogen atom, [H] | 4.322
- C-O: methoxy radical, C[O] + N=CC[C]=O | 4.359

## COC(C)=N

- C-O: methyl radical, [CH3] + CC(=N)[O] | 3.395
- C-C: CO[C]=N + methyl radical, [CH3] | 4.134
- C-H: [CH2]C(=N)OC + hydrogen atom, [H] | 4.174
- C-O: methoxy radical, C[O] + C[C]=N | 4.257
- N-H: COC(C)=[N] + hydrogen atom, [H] | 4.260
- C-H: [CH2]OC(C)=N + hydrogen atom, [H] | 4.298

## COCC(=N)CC(C)(C)C

- C-O: methoxy radical, C[O] + [CH2]C(=N)CC(C)(C)C | 3.314
- C-C: [CH2]C(=N)COC + tert-butyl radical, C[C](C)C | 3.355
- C-C: [CH2]OC + CC(C)(C)C[C]=N | 3.648
- C-O: methyl radical, [CH3] + CC(C)(C)CC(=N)C[O] | 3.649
- C-H: CO[CH]C(=N)CC(C)(C)C + hydrogen atom, [H] | 3.656
- C-C: COCC(=N)C[C](C)C + methyl radical, [CH3] | 3.759
- C-C: COC[C]=N + [CH2]C(C)(C)C | 3.900
- C-H: COCC(=N)[CH]C(C)(C)C + hydrogen atom, [H] | 3.930
- N-H: COCC(=[N])CC(C)(C)C + hydrogen atom, [H] | 3.947
- C-H: [CH2]OCC(=N)CC(C)(C)C + hydrogen atom, [H] | 4.201
- C-H: [CH2]C(C)(C)CC(=N)COC + hydrogen atom, [H] | 4.433